Conformers of O[C@H]1CC[C@@H]1c1ccc(C(F)(F)F)cc1, computed (gas phase, atoms numbered as in the SMILES, hydrogens last, from a machine-learned potential, ±0.1 kcal/mol)

conformer: shape | energy above the lowest (kcal/mol)
1: H16-O1-C2-C3 -51°; C4-C5-C6-C7 37°; C8-C9-C10-F11 -30° | 0.00
2: H16-O1-C2-C3 -174°; C4-C5-C6-C7 -35°; C8-C9-C10-F11 31° | 3.24
3: H16-O1-C2-C3 71°; C4-C5-C6-C7 164°; C8-C9-C10-F11 -150° | 3.38
4: H16-O1-C2-C3 -42°; C4-C5-C6-C7 161°; C8-C9-C10-F11 -149° | 4.18